Geometry (computed, isolated molecules, Å, at the energy minimum):

23
C11H8N2O2
C -1.9834 -1.7365 -1.2095
C -2.9977 -0.8831 2.1714
C 1.1790 1.4065 0.6960
H 3.8366 0.7516 -2.0302
H 2.5265 2.8932 1.4392
N -2.6923 -1.6931 -0.0783
O -2.6802 -0.2514 3.1349
O -4.1237 -1.6027 2.1030
C 0.9437 0.4380 -0.2837
C 3.3136 1.9131 -0.3013
C 2.3558 2.1420 0.6816
H -4.1408 -2.0085 1.2202
C -0.3214 -0.3229 -0.2573
C 1.9112 0.2102 -1.2654
H 0.4317 1.5677 1.4588
N -1.0364 -0.2706 0.8741
H -0.2513 -1.0936 -2.2864
C 3.0908 0.9426 -1.2721
H -2.3951 -2.3252 -2.0180
C -0.7876 -1.0595 -1.3517
H 4.2311 2.4841 -0.3080
H 1.7624 -0.5527 -2.0163
C -2.1725 -0.9490 0.8989

Structure: O=C(O)c1nccc(-c2ccccc2)n1

13
C5H3FN2O2
N -0.2153 -0.8007 0.6262
C 0.6920 -0.2098 1.4154
H 0.9048 -0.6930 2.3583
C -1.4912 -0.8889 -1.4196
O -1.8113 -0.4749 -2.4926
O -1.9923 -2.0033 -0.8772
N 0.0799 0.9239 -0.9885
H -1.5672 -2.1143 -0.0113
C -0.4688 -0.2025 -0.5320
F 1.5209 2.5886 -0.6074
C 1.3286 0.9581 1.0492
C 0.9572 1.4699 -0.1892
H 2.0626 1.4469 1.6686

Structure: O=C(O)c1nccc(F)n1

22
C11H8N2O
H -1.0576 -2.9141 2.5744
C -0.5458 -1.3399 1.2162
C 0.8958 2.0022 -1.8722
H 2.2924 -1.1922 -0.6241
C 0.3987 -0.8504 0.3112
C 0.1661 0.4298 -0.3918
C -1.1613 2.2381 -0.7665
C 0.8433 -3.2627 1.6397
N 1.1110 0.8471 -1.2461
C 1.5677 -1.5776 0.0768
H 1.6686 2.3263 -2.5570
H 2.6938 -3.3354 0.5531
C -2.4365 2.9475 -0.4474
H -0.4323 3.6971 -2.1709
C 1.7866 -2.7780 0.7390
O -2.7446 4.0032 -0.9439
C -0.3224 -2.5413 1.8756
H -3.0735 2.4245 0.2824
H -1.4470 -0.7726 1.3936
H 1.0154 -4.1978 2.1537
N -0.9712 1.0864 -0.1262
C -0.2474 2.7597 -1.6697

Structure: O=Cc1ccnc(-c2ccccc2)n1